## Heats of reaction, calculated (gas phase, 298.15 K, ±3 kJ/mol)

| reaction | type | heat of reaction (kJ/mol) |
| --- | --- | --- |
| c1cnc2sccc2n1 + chlorine (ClCl) → Clc1csc2nccnc12 + hydrogen chloride (Cl) | chlorination of the aromatic ring | -110.2 |
| c1cnc2scnc2c1 + nitric acid (O[N+](=O)[O-]) → O=[N+]([O-])c1ccc2ncsc2n1 + water (O) | nitration of the aromatic ring with nitric acid | -115.8 |
| c1cnc2sncc2c1 + nitric acid (O[N+](=O)[O-]) → O=[N+]([O-])c1ccc2cnsc2n1 + water (O) | nitration of the aromatic ring with nitric acid | -113.1 |
| c1cnc2snnc2n1 + chlorine (ClCl) → Clc1cnc2nnsc2n1 + hydrogen chloride (Cl) | chlorination of the aromatic ring | -121.7 |